Electron affinities of radicals, computed (gas phase, 298.15 K, ±2 kJ/mol)

{"radical": "C1C[N]c2snnc2C1", "anion": "C1C[N-]c2snnc2C1", "electron_affinity_kj_per_mol": 213}